Heats of reaction (computed, isolated molecules, 298.15 K, from a machine-learned potential, ±0.5 kcal/mol):

reaction: reaction enthalpy (kcal/mol) | Gibbs energy of reaction (kcal/mol)
OCC1C2C=CC21 ⇌ O=CC1C2C=CC12 + [H][H] (hydrogen): 17.3 | 8.2
OCC1C2C=CC21 + Cl (hydrogen chloride) ⇌ OCC1C2CC(Cl)C12: -29.4 | -18.6
OCC1C2C=CC21 + [H][H] (hydrogen) ⇌ OCCC1C=CC1: -45.1 | -37.3
OCC1C2C=CC21 + BrBr (bromine) ⇌ OCC1C2C(Br)C(Br)C12: -42.6 | -31.6